Bond dissociation enthalpies (calculated, isolated molecules, 298.15 K, ±0.02 eV):

Cc1nc(C(=O)O)co1:

{"bond": "C-H", "radicals_formed": "[CH2]c1nc(C(=O)O)co1 + [H]", "bond_dissociation_enthalpy_ev": 3.961}
{"bond": "C-O", "radicals_formed": "Cc1nc([C]=O)co1 + [OH]", "bond_dissociation_enthalpy_ev": 4.775}
{"bond": "O-H", "radicals_formed": "Cc1nc(C([O])=O)co1 + [H]", "bond_dissociation_enthalpy_ev": 4.819}
{"bond": "C-C", "radicals_formed": "Cc1n[c]co1 + O=[C]O", "bond_dissociation_enthalpy_ev": 4.862}
{"bond": "C-C", "radicals_formed": "[CH3] + O=C(O)c1co[c]n1", "bond_dissociation_enthalpy_ev": 5.011}
{"bond": "C-H", "radicals_formed": "Cc1nc(C(=O)O)[c]o1 + [H]", "bond_dissociation_enthalpy_ev": 5.336}

N#CN1CCOC(S)C1:

{"bond": "C-S", "radicals_formed": "N#CN1C[CH]OCC1 + [SH]", "bond_dissociation_enthalpy_ev": 3.172}
{"bond": "S-H", "radicals_formed": "N#CN1CCOC([S])C1 + [H]", "bond_dissociation_enthalpy_ev": 3.824}
{"bond": "C-H", "radicals_formed": "N#CN1CCO[C](S)C1 + [H]", "bond_dissociation_enthalpy_ev": 4.094}
{"bond": "C-H", "radicals_formed": "N#CN1[CH]C(S)OCC1 + [H]", "bond_dissociation_enthalpy_ev": 4.097}
{"bond": "C-H", "radicals_formed": "N#CN1[CH]COC(S)C1 + [H]", "bond_dissociation_enthalpy_ev": 4.209}
{"bond": "C-H", "radicals_formed": "N#CN1C[CH]OC(S)C1 + [H]", "bond_dissociation_enthalpy_ev": 4.249}
{"bond": "C-N", "radicals_formed": "[C]#N + SC1C[N]CCO1", "bond_dissociation_enthalpy_ev": 4.737}